Computed tautomeric equilibria (gas phase, 298.15 K, machine-learned potential, ±3 kJ/mol):

| tautomer A | tautomer B | ΔH (A to B) (kJ/mol) | ΔG (A to B) (kJ/mol) |
| --- | --- | --- | --- |
| O=C(O)c1cccc(C(O)=NC=C(O)O)c1 | O=C(O)CNC(=O)c1cccc(C(=O)O)c1 | -129 | -127 |
| O=C(O)CN=C(O)c1cccc(C(=O)O)c1 | O=C(O)CNC(=O)c1cccc(C(=O)O)c1 | -50 | -50 |
| O=C(O)c1cccc(C(=O)NC=C(O)O)c1 | O=C(O)CNC(=O)c1cccc(C(=O)O)c1 | -78 | -78 |
| OCc1cccc(C(O)=NC=C(O)O)c1 | O=C(O)CNC(=O)c1cccc(CO)c1 | -130 | -131 |
| O=C(O)CN=C(O)c1cccc(CO)c1 | O=C(O)CNC(=O)c1cccc(CO)c1 | -55 | -59 |
| O=C(NC=C(O)O)c1cccc(CO)c1 | O=C(O)CNC(=O)c1cccc(CO)c1 | -82 | -86 |
| O=C(O)C=NC(O)=C1CC=CC(=O)C1 | O=C(O)CNC(=O)c1cccc(O)c1 | -180 | -180 |
| O=C1C=CCC(C(=O)NC=C(O)O)=C1 | O=C(O)CNC(=O)c1cccc(O)c1 | -154 | -157 |
| O=C(NC=C(O)O)c1cccc(O)c1 | O=C(O)CNC(=O)c1cccc(O)c1 | -85 | -89 |
| O=C(O)C=NC(=O)C1C=CCC(=O)C1 | O=C(O)CNC(=O)c1cccc(O)c1 | -152 | -151 |